# Reaction thermochemistry, calculated (isolated molecules, 298.15 K, ±4 kJ/mol)

| reaction | type | heat of reaction (kJ/mol) |
| --- | --- | --- |
| c1ccc2cc3ncncc3cc2c1 + O[N+](=O)[O-] -> O=[N+]([O-])c1c2ccccc2cc2cncnc12 + O | nitration of the aromatic ring with nitric acid | -96.0 |
| c1ccc2cc3nscc3cc2c1 + O[N+](=O)[O-] -> O=[N+]([O-])c1cccc2cc3csnc3cc12 + O | nitration of the aromatic ring with nitric acid | -109.5 |